**Proton affinities, computed (isolated molecules, 298.15 K, machine-learned potential, ±0.5 kcal/mol)**

C1CNC2CCCC23CCCC3SC1:

ion formed: atom; proton affinity (kcal/mol)
C1C[NH2+]C2CCCC23CCCC3SC1: N; 235.8
C1CNC2CCCC23CCCC3[SH+]C1: S; 219.9

C1CNC2CCNC2C1:

C1CNC2CC[NH2+]C2C1: N; 235.4
C1C[NH2+]C2CCNC2C1: N; 234.3

C1CNC2CCOC2C1:

C1C[NH2+]C2CCOC2C1: N; 229.5
C1CNC2CC[OH+]C2C1: O; 208.9

C1CNC2CCOCCC2C1:

C1C[NH2+]C2CCOCCC2C1: N; 231.2
C1CNC2CC[OH+]CCC2C1: O; 202.5

C1CNC2CCSC2C1:

C1C[NH2+]C2CCSC2C1: N; 230.0
C1CNC2CC[SH+]C2C1: S; 212.2

C1CNC2CNC2C1:

C1CNC2C[NH2+]C2C1: N; 233.0
C1C[NH2+]C2CNC2C1: N; 231.1

C1CNC2COC2C1:

C1C[NH2+]C2COC2C1: N; 224.5
C1CNC2C[OH+]C2C1: O; 205.2

C1CNC2COCC2C1:

C1C[NH2+]C2COCC2C1: N; 228.9
C1CNC2C[OH+]CC2C1: O; 202.3